Proton affinities (computed, gas phase, 298.15 K, machine-learned potential, ±0.02 eV):

OC1=CC2C=CCC1C2:

ion formed,atom,proton affinity (eV)
[OH2+]C1=CC2C=CCC1C2,O,7.774

BrC1C=CCOO1:

ion formed,atom,proton affinity (eV)
BrC1C=CC[OH+]O1,O,7.671
BrC1C=CCO[OH+]1,O,7.537

C1=CC(C2CC2)OOC1:

ion formed,atom,proton affinity (eV)
C1=CC(C2CC2)[OH+]OC1,O,8.229
C1=CC(C2CC2)O[OH+]C1,O,8.126

C1=CCOOC1:

ion formed,atom,proton affinity (eV)
C1=CC[OH+]OC1,O,7.836